Calculated conformers (gas phase, atoms numbered as in the SMILES, hydrogens last, machine-learned potential, ±0.1 kcal/mol)

C=CCC(=O)/N=C\CC(C)=O

{"conformer": "1", "shape": "C1-C2-C3-C4 110°; C2-C3-C4-O5 -124°; C3-C4-N6-C7 -104°; N6-C7-C8-C9 115°; C7-C8-C9-C10 -172°", "energy_above_the_lowest_kcal_per_mol": 0.00}
{"conformer": "2", "shape": "C1-C2-C3-C4 118°; C2-C3-C4-O5 13°; C3-C4-N6-C7 124°; N6-C7-C8-C9 -46°; C7-C8-C9-C10 149°", "energy_above_the_lowest_kcal_per_mol": 0.14}
{"conformer": "3", "shape": "C1-C2-C3-C4 128°; C2-C3-C4-O5 18°; C3-C4-N6-C7 118°; N6-C7-C8-C9 112°; C7-C8-C9-C10 -105°", "energy_above_the_lowest_kcal_per_mol": 0.40}
{"conformer": "4", "shape": "C1-C2-C3-C4 -129°; C2-C3-C4-O5 -20°; C3-C4-N6-C7 -117°; N6-C7-C8-C9 132°; C7-C8-C9-C10 178°", "energy_above_the_lowest_kcal_per_mol": 1.34}
{"conformer": "5", "shape": "C1-C2-C3-C4 129°; C2-C3-C4-O5 19°; C3-C4-N6-C7 120°; N6-C7-C8-C9 -142°; C7-C8-C9-C10 177°", "energy_above_the_lowest_kcal_per_mol": 1.38}

CC#CCB(C)C

{"conformer": "1", "shape": "C3-C4-B5-C6 0°", "energy_above_the_lowest_kcal_per_mol": 0.00}
{"conformer": "2", "shape": "C3-C4-B5-C6 180°", "energy_above_the_lowest_kcal_per_mol": 0.69}
{"conformer": "3", "shape": "C3-C4-B5-C6 118°", "energy_above_the_lowest_kcal_per_mol": 1.51}

C[C@@H](c1cccs1)N([C@@H]1N[C@H]1O)S(=O)(=O)c1ccccc1NN

{"conformer": "1", "shape": "C1-C2-C3-C4 -9°; C1-C2-N8-C9 -43°; C2-N8-C9-N10 -71°; N10-C11-O12-H34 127°; C2-N8-S13-O14 153°; hydrogen bond N22-H···O14 1.91 Å", "energy_above_the_lowest_kcal_per_mol": 0.00}
{"conformer": "2", "shape": "C1-C2-C3-C4 69°; C1-C2-N8-C9 -20°; C2-N8-C9-N10 -62°; N10-C11-O12-H34 -100°; C2-N8-S13-O14 20°; hydrogen bond N22-H···O14 2.05 Å", "energy_above_the_lowest_kcal_per_mol": 1.64}
{"conformer": "3", "shape": "C1-C2-C3-C4 164°; C1-C2-N8-C9 -42°; C2-N8-C9-N10 -63°; N10-C11-O12-H34 161°; C2-N8-S13-O14 46°; hydrogen bond N22-H···O14 2.04 Å", "energy_above_the_lowest_kcal_per_mol": 1.90}
{"conformer": "4", "shape": "C1-C2-C3-C4 -166°; C1-C2-N8-C9 70°; C2-N8-C9-N10 133°; N10-C11-O12-H34 -89°; C2-N8-S13-O14 163°; hydrogen bond N22-H···N10 2.10 Å", "energy_above_the_lowest_kcal_per_mol": 2.65}
{"conformer": "5", "shape": "C1-C2-C3-C4 14°; C1-C2-N8-C9 -86°; C2-N8-C9-N10 141°; N10-C11-O12-H34 -87°; C2-N8-S13-O14 166°; hydrogen bond N22-H···N10 2.01 Å", "energy_above_the_lowest_kcal_per_mol": 2.68}

O=[N+]([O-])c1ccc([C@@H](Cl)CCBr)cc1

{"conformer": "1", "shape": "O1-N2-C4-C5 0°; C6-C7-C8-Cl9 130°; C7-C8-C10-C11 58°; C8-C10-C11-Br12 62°", "energy_above_the_lowest_kcal_per_mol": 0.00}
{"conformer": "2", "shape": "O1-N2-C4-C5 0°; C6-C7-C8-Cl9 131°; C7-C8-C10-C11 177°; C8-C10-C11-Br12 -62°", "energy_above_the_lowest_kcal_per_mol": 0.10}
{"conformer": "3", "shape": "O1-N2-C4-C5 178°; C6-C7-C8-Cl9 120°; C7-C8-C10-C11 175°; C8-C10-C11-Br12 -180°", "energy_above_the_lowest_kcal_per_mol": 1.49}
{"conformer": "4", "shape": "O1-N2-C4-C5 -1°; C6-C7-C8-Cl9 121°; C7-C8-C10-C11 62°; C8-C10-C11-Br12 178°", "energy_above_the_lowest_kcal_per_mol": 1.71}
{"conformer": "5", "shape": "O1-N2-C4-C5 -2°; C6-C7-C8-Cl9 -35°; C7-C8-C10-C11 -60°; C8-C10-C11-Br12 -179°", "energy_above_the_lowest_kcal_per_mol": 1.99}